# Enthalpies of homolysis, computed (isolated molecules, 298.15 K, from a machine-learned potential, ±0.6 kcal/mol)

## COC(CCO)C(=O)NCOC(C)=O

{"bond": "N-H", "radicals_formed": "COC(CCO)C(=O)[N]COC(C)=O + [H] (hydrogen atom)", "enthalpy_of_homolysis_kcal_per_mol": 114.0}
{"bond": "O-H", "radicals_formed": "COC(CC[O])C(=O)NCOC(C)=O + [H] (hydrogen atom)", "enthalpy_of_homolysis_kcal_per_mol": 105.1}
{"bond": "C-N", "radicals_formed": "COC(CCO)C([NH])=O + [CH2]OC(C)=O", "enthalpy_of_homolysis_kcal_per_mol": 101.4}
{"bond": "C-N", "radicals_formed": "COC([C]=O)CCO + CC(=O)OC[NH]", "enthalpy_of_homolysis_kcal_per_mol": 99.8}
{"bond": "C-O", "radicals_formed": "COC(CCO)C(=O)NC[O] + C[C]=O (acetyl radical)", "enthalpy_of_homolysis_kcal_per_mol": 99.2}
{"bond": "C-H", "radicals_formed": "COC(CCO)C(=O)N[CH]OC(C)=O + [H] (hydrogen atom)", "enthalpy_of_homolysis_kcal_per_mol": 99.2}
{"bond": "C-H", "radicals_formed": "[CH2]C(=O)OCNC(=O)C(CCO)OC + [H] (hydrogen atom)", "enthalpy_of_homolysis_kcal_per_mol": 98.5}
{"bond": "C-H", "radicals_formed": "COC([CH]CO)C(=O)NCOC(C)=O + [H] (hydrogen atom)", "enthalpy_of_homolysis_kcal_per_mol": 97.5}
{"bond": "C-H", "radicals_formed": "[CH2]OC(CCO)C(=O)NCOC(C)=O + [H] (hydrogen atom)", "enthalpy_of_homolysis_kcal_per_mol": 96.9}
{"bond": "C-C", "radicals_formed": "COC(CCO)C(=O)NCO[C]=O + [CH3] (methyl radical)", "enthalpy_of_homolysis_kcal_per_mol": 94.8}
{"bond": "C-O", "radicals_formed": "[CH2]CC(OC)C(=O)NCOC(C)=O + [OH] (hydroxyl radical)", "enthalpy_of_homolysis_kcal_per_mol": 94.4}
{"bond": "C-H", "radicals_formed": "COC(C[CH]O)C(=O)NCOC(C)=O + [H] (hydrogen atom)", "enthalpy_of_homolysis_kcal_per_mol": 94.2}
{"bond": "C-H", "radicals_formed": "CO[C](CCO)C(=O)NCOC(C)=O + [H] (hydrogen atom)", "enthalpy_of_homolysis_kcal_per_mol": 88.3}
{"bond": "C-C", "radicals_formed": "[CH2]C(OC)C(=O)NCOC(C)=O + [CH2]O", "enthalpy_of_homolysis_kcal_per_mol": 87.5}
{"bond": "C-C", "radicals_formed": "CO[CH]CCO + CC(=O)OCN[C]=O", "enthalpy_of_homolysis_kcal_per_mol": 84.0}
{"bond": "C-O", "radicals_formed": "[CH2]NC(=O)C(CCO)OC + CC([O])=O", "enthalpy_of_homolysis_kcal_per_mol": 83.7}
{"bond": "C-O", "radicals_formed": "[CH3] (methyl radical) + CC(=O)OCNC(=O)C([O])CCO", "enthalpy_of_homolysis_kcal_per_mol": 81.4}
{"bond": "C-O", "radicals_formed": "C[O] (methoxy radical) + CC(=O)OCNC(=O)[CH]CCO", "enthalpy_of_homolysis_kcal_per_mol": 81.0}
{"bond": "C-C", "radicals_formed": "CO[CH]C(=O)NCOC(C)=O + [CH2]CO", "enthalpy_of_homolysis_kcal_per_mol": 79.9}

## C#CN1CCOC(CO)C1

{"bond": "C-N", "radicals_formed": "[C]#C + OCC1C[N]CCO1", "enthalpy_of_homolysis_kcal_per_mol": 114.0}
{"bond": "C-H", "radicals_formed": "[C]#CN1CCOC(CO)C1 + [H] (hydrogen atom)", "enthalpy_of_homolysis_kcal_per_mol": 113.9}
{"bond": "O-H", "radicals_formed": "C#CN1CCOC(C[O])C1 + [H] (hydrogen atom)", "enthalpy_of_homolysis_kcal_per_mol": 106.6}
{"bond": "C-H", "radicals_formed": "C#CN1C[CH]OC(CO)C1 + [H] (hydrogen atom)", "enthalpy_of_homolysis_kcal_per_mol": 98.6}
{"bond": "C-H", "radicals_formed": "C#CN1CCO[C](CO)C1 + [H] (hydrogen atom)", "enthalpy_of_homolysis_kcal_per_mol": 97.1}
{"bond": "C-O", "radicals_formed": "C#CN1CCOC([CH2])C1 + [OH] (hydroxyl radical)", "enthalpy_of_homolysis_kcal_per_mol": 95.9}
{"bond": "C-H", "radicals_formed": "C#CN1CCOC([CH]O)C1 + [H] (hydrogen atom)", "enthalpy_of_homolysis_kcal_per_mol": 95.2}
{"bond": "C-H", "radicals_formed": "C#CN1[CH]COC(CO)C1 + [H] (hydrogen atom)", "enthalpy_of_homolysis_kcal_per_mol": 94.5}
{"bond": "C-H", "radicals_formed": "C#CN1[CH]C(CO)OCC1 + [H] (hydrogen atom)", "enthalpy_of_homolysis_kcal_per_mol": 94.2}
{"bond": "C-C", "radicals_formed": "C#CN1C[CH]OCC1 + [CH2]O", "enthalpy_of_homolysis_kcal_per_mol": 87.3}

## N=C(CC(F)(F)F)OCOC(F)(F)F

{"bond": "C-F", "radicals_formed": "N=C(CC(F)(F)F)OCO[C](F)F + [F] (fluorine atom)", "enthalpy_of_homolysis_kcal_per_mol": 128.3}
{"bond": "C-F", "radicals_formed": "N=C(C[C](F)F)OCOC(F)(F)F + [F] (fluorine atom)", "enthalpy_of_homolysis_kcal_per_mol": 126.9}
{"bond": "C-H", "radicals_formed": "N=C(CC(F)(F)F)O[CH]OC(F)(F)F + [H] (hydrogen atom)", "enthalpy_of_homolysis_kcal_per_mol": 101.3}
{"bond": "C-O", "radicals_formed": "N=C(CC(F)(F)F)OC[O] + F[C](F)F", "enthalpy_of_homolysis_kcal_per_mol": 100.7}
{"bond": "N-H", "radicals_formed": "[N]=C(CC(F)(F)F)OCOC(F)(F)F + [H] (hydrogen atom)", "enthalpy_of_homolysis_kcal_per_mol": 100.1}
{"bond": "C-O", "radicals_formed": "[CH2]OC(=N)CC(F)(F)F + [O]C(F)(F)F", "enthalpy_of_homolysis_kcal_per_mol": 99.0}
{"bond": "C-H", "radicals_formed": "N=C([CH]C(F)(F)F)OCOC(F)(F)F + [H] (hydrogen atom)", "enthalpy_of_homolysis_kcal_per_mol": 98.9}
{"bond": "C-C", "radicals_formed": "N=[C]OCOC(F)(F)F + [CH2]C(F)(F)F", "enthalpy_of_homolysis_kcal_per_mol": 95.5}
{"bond": "C-O", "radicals_formed": "N=[C]CC(F)(F)F + [O]COC(F)(F)F", "enthalpy_of_homolysis_kcal_per_mol": 94.5}
{"bond": "C-C", "radicals_formed": "[CH2]C(=N)OCOC(F)(F)F + F[C](F)F", "enthalpy_of_homolysis_kcal_per_mol": 91.9}
{"bond": "C-O", "radicals_formed": "N=C([O])CC(F)(F)F + [CH2]OC(F)(F)F", "enthalpy_of_homolysis_kcal_per_mol": 82.6}